## Computed geometry (gas phase, Å, at the energy minimum)

### Nc1ccc(CC(=O)SCCCl)cc1, C10H12ClNOS

26
C10H12ClNOS
C 0.9901 0.7881 3.3024
H -0.6996 2.2635 -2.6518
C 0.2093 -0.4374 3.7228
H -2.0315 1.0987 -0.9424
C -1.2948 -0.7372 1.4728
H 1.0100 2.0559 -4.3374
H 1.9809 0.5269 2.9444
H 0.5989 -2.2623 -1.1790
C 1.0633 -0.6189 -2.4648
H 2.0349 0.7506 -4.4299
H 0.7326 -0.9862 4.5026
C 0.3058 -1.2713 -1.5010
C -1.6202 -1.3622 0.1325
C -0.4160 1.2686 -2.3333
O -1.8323 0.2560 1.8961
C -0.8212 -0.6723 -0.9454
H -1.3898 -2.4270 0.1520
H 1.9361 -1.1024 -2.8844
S 0.0130 -1.5758 2.3372
C 0.7096 0.6602 -2.8949
H 0.4554 1.3472 2.5417
H -0.7805 -0.1601 4.0772
C -1.1673 0.6094 -1.3724
H -2.6896 -1.2318 -0.0296
Cl 1.2045 1.8753 4.7050
N 1.4985 1.3445 -3.8205

Rotational constants (GHz): 0.813, 0.255, 0.224

### Nc1ccc(CC(=O)SCc2ccncc2)cc1, C14H14N2OS

32
C14H14N2OS
C 0.9755 0.0222 -2.7821
C 1.0709 -0.5594 2.5309
H 1.8355 3.4265 0.6723
C -2.4048 -0.5593 -1.1168
H 2.8715 0.1209 1.5713
C -2.0881 -1.5250 -0.1612
C 0.1691 -1.5761 -1.0165
H -3.8318 -1.3896 0.8612
H -0.5359 -2.8000 0.5938
H 0.5697 0.7307 -3.5036
S 1.3084 2.3640 -1.3558
C -1.4328 -0.0905 -1.9929
C -0.8140 0.6767 2.2508
H 1.1792 -1.9610 -0.9576
H -3.4097 -0.1584 -1.1607
N -3.0469 -2.0060 0.7315
C -0.1333 -0.5850 -1.9520
C 1.2085 1.4375 1.2122
H -1.6893 0.6844 -2.7038
H -0.6900 2.4504 1.0541
H -1.8702 0.7959 2.4578
O 2.8068 0.1980 -1.2385
C -0.1498 1.6112 1.4715
H 3.0218 2.1595 0.3043
C 1.8741 0.7253 -1.7903
N -0.2302 -0.4039 2.7810
H 1.5356 -1.4389 2.9587
C 1.8261 0.3199 1.7604
C 1.9620 2.3981 0.3371
C -0.7911 -2.0443 -0.1370
H -2.6602 -2.2888 1.6182
H 1.5636 -0.7350 -3.2985

Rotational constants (GHz): 0.534, 0.401, 0.295

### Nc1ccc(CSC(=O)CB(O)O)cc1, C9H12BNO3S

27
C9H12BNO3S
N 3.3131 -3.6499 -0.5443
H -0.7626 -1.6654 0.0011
O -3.6517 1.9511 2.3104
C 2.3846 -2.6423 -0.8159
H -3.7811 4.1775 3.2131
C 0.1944 -1.6664 -0.5025
H 3.6189 -1.6579 -2.2727
C -1.2651 1.5422 0.6055
C 1.7126 -0.6959 -2.0772
B -2.6820 2.8958 2.2798
C 1.1376 -2.6353 -0.1892
C -1.2495 2.6232 1.6476
O -2.9030 4.1197 2.8295
H -0.4757 0.6817 -2.8195
H -1.5573 0.0397 -1.5711
H 4.2694 -3.3860 -0.7134
H 0.9056 -3.3959 0.5453
H -0.6140 2.2526 2.4596
H -0.7851 3.5345 1.2752
H -3.3449 1.1424 1.8777
H 3.2075 -4.0727 0.3627
C 2.6606 -1.6600 -1.7692
O -1.8914 0.5061 0.7398
S -0.3129 1.9094 -0.8261
H 1.9481 0.0589 -2.8175
C -0.5430 0.3750 -1.7772
C 0.4668 -0.6822 -1.4515

Rotational constants (GHz): 1.317, 0.213, 0.199

### O=C(CBr)SCOC(F)(F)F, C4H4BrF3O2S

15
C4H4BrF3O2S
H 0.0149 1.4965 -1.6747
C 0.3633 0.7028 -1.0198
O 0.4358 -2.1077 -0.6261
C -1.5148 -2.5443 0.6788
O 1.3861 1.1742 -0.1470
F 0.1117 2.7854 0.7206
F 2.2402 2.7386 1.0656
H 0.8044 -0.1096 -1.5879
H -2.5388 -2.1933 0.6014
Br -1.0349 -2.4734 2.5537
F 1.4605 3.2764 -0.8691
S -1.0570 0.0328 -0.1433
C -0.5529 -1.6769 -0.0958
H -1.4152 -3.5740 0.3557
C 1.2967 2.4724 0.1878

Rotational constants (GHz): 1.348, 0.283, 0.259

### O=C(CC(F)(F)F)SCCl, C4H4ClF3OS

14
C4H4ClF3OS
F 1.1750 -1.0461 1.9492
H -1.9079 -0.2976 1.1874
S 0.7871 1.3349 -0.5109
F -0.3744 -2.4041 1.3260
O -0.7775 -0.7016 -1.1298
F -0.5846 -1.3057 3.1668
C -0.1490 -1.2281 1.9056
H 1.9893 1.5315 -2.5288
C -0.8397 -0.0934 1.1854
Cl -0.1874 2.0883 -3.2193
H 0.8883 0.1151 -2.5375
H -0.6387 0.8205 1.7406
C -0.3819 0.0235 -0.2571
C 1.0013 1.1626 -2.2776

Rotational constants (GHz): 2.670, 0.416, 0.396

### O=C(CC(F)F)SCC(F)(F)F, C5H5F5OS

17
C5H5F5OS
C 0.5621 1.8251 -2.3696
H -0.9870 2.0986 -0.9316
F 0.1333 -3.1250 2.6686
H -1.2350 0.7372 -2.0359
S -0.5379 0.4585 1.1721
F -0.0298 2.6036 -3.3091
F -0.9630 -2.5877 0.8922
O 0.9417 -0.5233 -0.7903
C -0.5520 -2.1405 2.0780
H 1.1851 -1.1564 1.3466
H 0.6260 -0.6090 2.9506
H 1.1486 1.0573 -2.8673
F 1.4105 2.6176 -1.6652
F -1.6386 -1.9078 2.8206
C 0.3157 -0.9123 1.9546
C -0.4931 1.2743 -1.4439
C 0.1134 0.2899 -0.4704

Rotational constants (GHz): 2.254, 0.311, 0.307